Calculated proton affinities (isolated molecules, 298.15 K, from a machine-learned potential, ±0.5 kcal/mol)

**COc1ccncc1C(C)=O**

ion formed            atom  proton affinity (kcal/mol)
COc1cc[nH+]cc1C(C)=O  N     227.6
COc1ccncc1C(C)=[OH+]  O     213.7

**COc1ccncc1C(C)C**

ion formed           atom  proton affinity (kcal/mol)
COc1cc[nH+]cc1C(C)C  N     234.4
C[OH+]c1ccncc1C(C)C  O     183.3

**COc1ccncc1C1CC1**

ion formed           atom  proton affinity (kcal/mol)
COc1cc[nH+]cc1C1CC1  N     233.9
C[OH+]c1ccncc1C1CC1  O     187.5

**COc1ccncc1C=O**

ion formed         atom  proton affinity (kcal/mol)
COc1cc[nH+]cc1C=O  N     224.6
COc1ccncc1C=[OH+]  O     207.0

**COc1ccncc1CO**

ion formed         atom  proton affinity (kcal/mol)
COc1cc[nH+]cc1CO   N     233.4
COc1ccncc1C[OH2+]  O     196.6
C[OH+]c1ccncc1CO   O     196.4

**COc1ccncc1F**

ion formed       atom  proton affinity (kcal/mol)
COc1cc[nH+]cc1F  N     224.1
C[OH+]c1ccncc1F  O     175.6

**COc1ccncc1N**

ion formed        atom  proton affinity (kcal/mol)
COc1cc[nH+]cc1N   N     234.9
COc1ccncc1[NH3+]  N     210.5

**COc1ccncc1N(C)C**

ion formed           atom  proton affinity (kcal/mol)
COc1cc[nH+]cc1N(C)C  N     236.0
COc1ccncc1[NH+](C)C  N     227.8